**Calculated conformers (gas phase, atoms numbered as in the SMILES, hydrogens last, ±0.4 kJ/mol)**

CSCN(C=O)CC1CC1:

conformer,shape,ΔE (kJ/mol)
1,C1-S2-C3-N4 66°; S2-C3-N4-C5 -107°; C3-N4-C5-O6 -2°; C3-N4-C7-C8 63°; N4-C7-C8-C9 -90°,0.0
2,C1-S2-C3-N4 64°; S2-C3-N4-C5 -108°; C3-N4-C5-O6 -2°; C3-N4-C7-C8 64°; N4-C7-C8-C9 -90°,0.0
3,C1-S2-C3-N4 63°; S2-C3-N4-C5 -110°; C3-N4-C5-O6 180°; C3-N4-C7-C8 75°; N4-C7-C8-C9 145°,4.0
4,C1-S2-C3-N4 -60°; S2-C3-N4-C5 106°; C3-N4-C5-O6 -2°; C3-N4-C7-C8 89°; N4-C7-C8-C9 82°,5.4
5,C1-S2-C3-N4 -59°; S2-C3-N4-C5 119°; C3-N4-C5-O6 175°; C3-N4-C7-C8 119°; N4-C7-C8-C9 -86°,6.9

CN(C)C/C=N\C[N+](=O)[O-]:

conformer,shape,ΔE (kJ/mol)
1,C1-N2-C4-C5 76°; N2-C4-C5-N6 31°; C5-N6-C7-N8 49°; N6-C7-N8-O9 -167°,0.0
2,C1-N2-C4-C5 -167°; N2-C4-C5-N6 -140°; C5-N6-C7-N8 -77°; N6-C7-N8-O9 -152°,3.5
3,C1-N2-C4-C5 65°; N2-C4-C5-N6 53°; C5-N6-C7-N8 155°; N6-C7-N8-O9 119°,5.0
4,C1-N2-C4-C5 -64°; N2-C4-C5-N6 -63°; C5-N6-C7-N8 -94°; N6-C7-N8-O9 41°,6.5

C#C[C@@H]1CCC[C@@H](C#C)O1:

conformer,shape,ΔE (kJ/mol)
1,C2 on C3 equatorial; C8 on C7 axial,0.0
2,differs in other angles,30.0